## Tautomers (calculated, gas phase, 298.15 K, machine-learned potential, ±0.5 kcal/mol)

tautomer A,tautomer B,ΔH (A to B) (kcal/mol),ΔG (A to B) (kcal/mol)
CC(=O)NC(N)C(=O)NCc1ccccc1,CC(O)=NC(N)C(=O)NCc1ccccc1,11.2,11.8
CC(=O)NC(N)C(=O)NCc1ccccc1,C=C(O)NC(N)=C(O)NCc1ccccc1,48.0,48.7
CC(=O)NC(N)C(=O)NCc1ccccc1,CC(=O)N=C(N)C(O)NCc1ccccc1,16.7,17.3
CC(=O)NC(N)C(=O)NCc1ccccc1,CC(O)=NC(=N)C(O)NCc1ccccc1,24.9,25.7
CC(=O)NCNC(=O)C(N)C#N,C=C(O)NCNC(O)=C(N)C#N,42.3,43.8
CC(=O)NCNC(=O)C(N)C#N,CC(=O)NCNC(O)=C(N)C#N,11.5,11.8
CC(=O)NCNC(=O)C(N)C#N,CC(O)=NCN=C(O)C(N)C#N,27.1,27.8
CC(=O)NCNC(=O)C(N)C#N,CC(=O)NCN=C(O)C(N)C#N,11.4,12.1
CC(=O)NCNC(=O)C(N)C(C)=O,C=C(O)NCNC(=O)C(N)C(C)=O,24.8,25.9
CC(=O)NCNC(=O)C(N)C(C)=O,CC(=O)NCNC(O)=C(N)C(C)=O,5.5,6.1
CC(=O)NCNC(=O)C(N)C(C)=O,CC(=O)NCN=C(O)C(N)C(C)=O,14.8,15.8
CC(=O)NCNC(=O)C(N)C(C)=O,CC(=O)C(N)C(O)=NCN=C(C)O,25.3,26.6
CC(=O)NCNC(=O)C(N)C(C)C,CC(=O)NCN=C(O)C(N)C(C)C,12.3,12.6
CC(=O)NCNC(=O)C(N)C(C)C,CC(O)=NCNC(O)C(=N)C(C)C,33.4,34.4
CC(=O)NCNC(=O)C(N)C(C)C,C=C(O)NCNC(O)=C(N)C(C)C,50.8,51.1
CC(=O)NCNC(=O)C(N)C(F)(F)F,CC(O)=NCNC(O)C(=N)C(F)(F)F,40.8,41.0
CC(=O)NCNC(=O)C(N)C(F)(F)F,CC(=O)NCNC(O)=C(N)C(F)(F)F,17.8,18.1
CC(=O)NCNC(=O)C(N)C(F)(F)F,C=C(O)NCN=C(O)C(N)C(F)(F)F,40.1,41.2
CC(=O)NCNC(=O)C(N)C(F)(F)F,C=C(O)NCNC(O)=C(N)C(F)(F)F,44.7,45.5
CC(=O)NCNC(=O)C(N)C=O,CC(=O)NCNC(=O)C(N)=CO,-0.9,-0.6
CC(=O)NCNC(=O)C(N)C=O,CC(=O)NCN=C(O)C(=N)CO,14.9,16.1
CC(=O)NCNC(=O)C(N)C=O,CC(O)=NCN=C(O)C(=N)CO,30.1,30.9
CC(=O)NCNC(=O)C(N)C=O,CC(=O)NCNC(=O)C(=N)CO,4.8,4.4
CC(=O)NCNC(=O)C(N)CN,CC(=O)NCNC(O)C(N)C=N,26.4,27.2
CC(=O)NCNC(=O)C(N)CN,C=C(O)NCN=C(O)C(N)CN,40.5,42.3
CC(=O)NCNC(=O)C(N)CN,C=C(O)NCNC(O)C(N)C=N,47.8,50.2
CC(=O)NCNC(=O)C(N)CN,CC(=O)NCNC(O)=C(N)CN,24.6,25.0
CC(=O)NCNC(=O)C(N)CO,C=C(O)NCNC(=O)C(N)CO,25.0,26.0
CC(=O)NCNC(=O)C(N)CO,CC(O)=NCNC(O)C(N)=CO,38.0,39.0
CC(=O)NCNC(=O)C(N)CO,C=C(O)NCNC(O)C(N)C=O,44.3,45.8
CC(=O)NCNC(=O)C(N)CO,C=C(O)NCNC(O)C(=N)CO,48.0,50.2